Effects of one substituent, calculated (isolated molecules, 298.15 K, from a machine-learned potential, ±2 kJ/mol)

Bond dissociation enthalpy:

substituent: molecule, product, bond dissociation enthalpy (kJ/mol)
hydroxy: CSCOC(=O)C(O)O, CSCOC(=O)C([O])O + [H], 447.2
acetoxy: CSCOC(=O)C(O)OC(C)=O, CSCOC(=O)C([O])OC(C)=O + [H], 451.5
methoxy: COC(O)C(=O)OCSC, COC([O])C(=O)OCSC + [H], 456.2
acetyl: CSCOC(=O)C(O)C(C)=O, CSCOC(=O)C([O])C(C)=O + [H], 458.3
isopropyl: CSCOC(=O)C(O)C(C)C, CSCOC(=O)C([O])C(C)C + [H], 459.3
vinyl: C=CC(O)C(=O)OCSC, C=CC([O])C(=O)OCSC + [H], 466.2
methoxycarbonyl: COC(=O)C(O)C(=O)OCSC, COC(=O)C([O])C(=O)OCSC + [H], 466.3
hydroxymethyl: CSCOC(=O)C(O)CO, CSCOC(=O)C([O])CO + [H], 467.4
bromo: CSCOC(=O)C(O)Br, CSCOC(=O)C([O])Br + [H], 467.9
carboxy: CSCOC(=O)C(O)C(=O)O, CSCOC(=O)C([O])C(=O)O + [H], 469.0
cyano: CSCOC(=O)C(O)C#N, CSCOC(=O)C([O])C#N + [H], 472.6
trifluoromethyl: CSCOC(=O)C(O)C(F)(F)F, CSCOC(=O)C([O])C(F)(F)F + [H], 474.6

Deprotonation enthalpy:

substituent: molecule, product, deprotonation enthalpy (kJ/mol)
nitro: CC(=O)CNC[N+](=O)[O-], CC(=O)CN[CH-][N+](=O)[O-], 1474.3
formyl: CC(=O)CNCC=O, CC(=O)CN[CH-]C=O, 1489.3
acetyl: CC(=O)CNCC(C)=O, CC(=O)[CH-]NCC(C)=O, 1498.9
carboxy: CC(=O)CNCC(=O)O, CC(=O)CN[CH-]C(=O)O, 1518.6
methoxycarbonyl: COC(=O)CNCC(C)=O, COC(=O)[CH-]NCC(C)=O, 1531.8
methylsulfonyl: CC(=O)CNCS(C)(=O)=O, CC(=O)CN[CH-]S(C)(=O)=O, 1534.6
cyano: CC(=O)CNCC#N, CC(=O)CN[CH-]C#N, 1545.4
carbamoyl: CC(=O)CNCC(N)=O, CC(=O)CN[CH-]C(N)=O, 1547.5

Proton affinity:

substituent: molecule, product, proton affinity (kJ/mol)
trifluoromethoxy: N#Cc1ccc(CC(=O)SCOC(F)(F)F)cc1, N#Cc1ccc(CC(=O)[SH+]COC(F)(F)F)cc1, 752.9
fluoro: N#Cc1ccc(CC(=O)SCF)cc1, N#Cc1ccc(CC(=O)[SH+]CF)cc1, 755.4
hydroxy: N#Cc1ccc(CC(=O)SCO)cc1, N#Cc1ccc(CC(=O)[SH+]CO)cc1, 761.9
methylthio: CSCSC(=O)Cc1ccc(C#N)cc1, CSC[SH+]C(=O)Cc1ccc(C#N)cc1, 777.9
H: CSC(=O)Cc1ccc(C#N)cc1, C[SH+]C(=O)Cc1ccc(C#N)cc1, 782.4
hydroxymethyl: N#Cc1ccc(CC(=O)SCCO)cc1, N#Cc1ccc(CC(=O)[SH+]CCO)cc1, 802.5
carboxymethyl: N#Cc1ccc(CC(=O)SCCC(=O)O)cc1, N#Cc1ccc(CC(=O)[SH+]CCC(=O)O)cc1, 809.8